Calculated conformers (isolated molecules, atoms numbered as in the SMILES, hydrogens last, from a machine-learned potential, ±0.4 kJ/mol):

**ClC/C=C/C=N/c1cccs1**

conformer	shape	ΔE (kJ/mol)
1	Cl1-C2-C3-C4 -1°; C3-C4-C5-N6 180°; C5-N6-C7-C8 -180°	0.0
2	Cl1-C2-C3-C4 119°; C3-C4-C5-N6 180°; C5-N6-C7-C8 30°	4.2
3	Cl1-C2-C3-C4 0°; C3-C4-C5-N6 -5°; C5-N6-C7-C8 -32°	14.8

**ClC/C=C/C=N\c1cccs1**

conformer	shape	ΔE (kJ/mol)
1	Cl1-C2-C3-C4 -118°; C3-C4-C5-N6 -175°; C5-N6-C7-C8 50°	0.0
2	Cl1-C2-C3-C4 119°; C3-C4-C5-N6 -176°; C5-N6-C7-C8 49°	0.4
3	Cl1-C2-C3-C4 2°; C3-C4-C5-N6 176°; C5-N6-C7-C8 -47°	1.6
4	Cl1-C2-C3-C4 -1°; C3-C4-C5-N6 -32°; C5-N6-C7-C8 -68°	19.3
5	Cl1-C2-C3-C4 -116°; C3-C4-C5-N6 -34°; C5-N6-C7-C8 -60°	19.3

**ClC/C=C\C=N/c1cccs1**

conformer	shape	ΔE (kJ/mol)
1	Cl1-C2-C3-C4 114°; C3-C4-C5-N6 167°; C5-N6-C7-C8 -45°	0.0
2	Cl1-C2-C3-C4 -114°; C3-C4-C5-N6 169°; C5-N6-C7-C8 -46°	0.7
3	Cl1-C2-C3-C4 -125°; C3-C4-C5-N6 -62°; C5-N6-C7-C8 168°	6.3

**ClC/C=C\C=N\c1cccs1**

conformer	shape	ΔE (kJ/mol)
1	Cl1-C2-C3-C4 -116°; C3-C4-C5-N6 -179°; C5-N6-C7-C8 -179°	0.0
2	Cl1-C2-C3-C4 -152°; C3-C4-C5-N6 -17°; C5-N6-C7-C8 28°	12.7

**O=C(O)[C@H]1CN[C@H](O[C@H]2[C@H]3CCC[C@@H]3C[C@H]2Cl)C1**

conformer	shape	ΔE (kJ/mol)
1	O1-C2-O3-H19 -179°; O1-C2-C4-C5 138°; N6-C7-O8-C9 82°; C7-O8-C9-C10 124°; hydrogen bond O3-H···N6 1.87 Å	0.0
2	O1-C2-O3-H19 -179°; O1-C2-C4-C5 136°; N6-C7-O8-C9 165°; C7-O8-C9-C10 145°; hydrogen bond O3-H···N6 1.90 Å	1.5
3	O1-C2-O3-H19 1°; O1-C2-C4-C5 -123°; N6-C7-O8-C9 81°; C7-O8-C9-C10 121°	2.8
4	O1-C2-O3-H19 1°; O1-C2-C4-C5 -110°; N6-C7-O8-C9 164°; C7-O8-C9-C10 143°	3.4

**O=C(O)[C@H]1CN[C@@H](O[C@H]2[C@H]3CCC[C@@H]3C[C@@H]2Cl)C1**

conformer	shape	ΔE (kJ/mol)
1	O1-C2-O3-H19 0°; O1-C2-C4-C5 -108°; N6-C7-O8-C9 -171°; C7-O8-C9-C10 140°	0.0
2	O1-C2-O3-H19 0°; O1-C2-C4-C5 10°; N6-C7-O8-C9 -76°; C7-O8-C9-C10 163°	0.4
3	O1-C2-O3-H19 0°; O1-C2-C4-C5 -118°; N6-C7-O8-C9 -72°; C7-O8-C9-C10 164°	1.7
4	O1-C2-O3-H19 0°; O1-C2-C4-C5 -104°; N6-C7-O8-C9 -68°; C7-O8-C9-C10 164°	4.7